Computed positions (Å), molecules relaxed and distorted. Atoms in the order of the SMILES, hydrogens last

CP(C)(=O)c1cccc(N)c1

Relaxed:
{"atoms": ["C", "P", "C", "O", "C", "C", "C", "C", "C", "N", "C", "H", "H", "H", "H", "H", "H", "H", "H", "H", "H", "H", "H"],
 "positions": [[1.728, 0.069, 2.292], [0.734, -1.056, 1.298], [-0.647, -1.513, 2.359], [1.486, -2.208, 0.762], [0.017, -0.026, 0.002], [-0.786, 1.085, 0.273], [-1.293, 1.828, -0.786], [-1.004, 1.476, -2.1], [-0.203, 0.366, -2.376], [0.134, 0.044, -3.688], [0.305, -0.381, -1.311], [1.142, 0.917, 2.644], [2.553, 0.432, 1.681], [2.132, -0.476, 3.145], [-1.19, -0.637, 2.713], [-0.264, -2.071, 3.213], [-1.322, -2.151, 1.793], [-1.02, 1.368, 1.29], [-1.917, 2.688, -0.592], [-1.399, 2.065, -2.917], [-0.533, 0.341, -4.381], [0.415, -0.912, -3.825], [0.931, -1.247, -1.49]]}

5.469 eV higher:
{"atoms": ["C", "P", "C", "O", "C", "C", "C", "C", "C", "N", "C", "H", "H", "H", "H", "H", "H", "H", "H", "H", "H", "H", "H"],
 "positions": [[1.767, 0.189, 2.278], [0.693, -0.948, 1.353], [-0.634, -1.47, 2.376], [1.438, -2.109, 0.846], [0.27, -0.151, -0.049], [-0.831, 0.995, 0.311], [-1.313, 1.867, -0.678], [-1.02, 1.509, -2.048], [-0.209, 0.235, -2.466], [0.215, 0.194, -3.806], [0.259, -0.411, -1.472], [1.124, 0.81, 2.672], [2.574, 0.38, 1.772], [2.184, -0.469, 3.179], [-1.221, -0.581, 2.865], [-0.413, -2.114, 3.244], [-1.396, -2.214, 1.73], [-1.011, 1.291, 1.329], [-1.921, 2.761, -0.538], [-1.252, 1.965, -2.971], [-0.689, 0.305, -4.345], [0.526, -0.943, -3.81], [1.012, -1.247, -1.521]]}

CO/C(COC(C)=O)=N/CCC(=O)O

0.380 eV higher:
{"atoms": ["C", "O", "C", "C", "O", "C", "C", "O", "N", "C", "C", "C", "O", "O", "H", "H", "H", "H", "H", "H", "H", "H", "H", "H", "H", "H", "H"],
 "positions": [[0.561, -2.306, 1.379], [0.517, -1.621, 0.056], [0.01, -0.379, 0.13], [-0.052, 0.258, -1.231], [-0.07, -0.718, -2.316], [-1.193, -1.445, -2.354], [-1.142, -2.47, -3.433], [-2.16, -1.223, -1.618], [-0.296, 0.141, 1.252], [-0.78, 1.507, 1.308], [0.154, 2.346, 2.171], [1.487, 2.555, 1.491], [1.639, 2.461, 0.307], [2.43, 2.948, 2.348], [0.921, -3.32, 1.046], [1.23, -1.801, 2.007], [-0.419, -2.377, 1.755], [-0.907, 0.914, -1.333], [0.876, 0.846, -1.425], [-0.811, -2.034, -4.358], [-2.139, -2.881, -3.556], [-0.46, -3.223, -3.099], [-1.752, 1.458, 1.848], [-0.918, 2.005, 0.349], [-0.264, 3.326, 2.381], [0.382, 1.802, 3.132], [3.214, 3.145, 1.75]]}

Relaxed:
{"atoms": ["C", "O", "C", "C", "O", "C", "C", "O", "N", "C", "C", "C", "O", "O", "H", "H", "H", "H", "H", "H", "H", "H", "H", "H", "H", "H", "H"],
 "positions": [[0.555, -2.322, 1.305], [0.481, -1.628, 0.063], [0.006, -0.373, 0.13], [-0.042, 0.26, -1.243], [-0.084, -0.705, -2.291], [-1.227, -1.417, -2.344], [-1.156, -2.467, -3.409], [-2.16, -1.217, -1.609], [-0.293, 0.147, 1.244], [-0.785, 1.508, 1.323], [0.167, 2.335, 2.168], [1.474, 2.579, 1.469], [1.672, 2.461, 0.286], [2.433, 2.986, 2.322], [0.94, -3.307, 1.063], [1.22, -1.805, 1.993], [-0.431, -2.391, 1.758], [-0.907, 0.913, -1.317], [0.864, 0.836, -1.404], [-0.788, -2.038, -4.337], [-2.138, -2.903, -3.551], [-0.452, -3.236, -3.094], [-1.754, 1.483, 1.821], [-0.918, 1.997, 0.356], [-0.264, 3.314, 2.391], [0.365, 1.845, 3.119], [3.221, 3.147, 1.788]]}